## Geometry of COc1ccc([C@H]2C(=O)N[C@@H]2[S@@](C)=O)cc1, C11H13NO3S, computed (gas phase, Å, at the energy minimum)

Rotational constants (GHz): 0.928, 0.245, 0.216

29
COc1ccc([C@H]2C(=O)N[C@@H]2[S@@](C)=O)cc1
C -0.73 -2.45 4.13
O 0.40 -2.26 3.31
C 0.29 -1.35 2.31
C 1.44 -1.16 1.53
C 1.42 -0.25 0.49
C 0.27 0.49 0.19
C 0.25 1.46 -0.95
C 1.41 2.47 -1.07
O 1.87 3.34 -0.38
N 1.76 1.98 -2.30
C 0.73 0.96 -2.34
S -0.48 1.22 -3.68
C -1.50 -0.19 -3.20
O -1.24 2.44 -3.34
C -0.86 0.29 0.97
C -0.86 -0.62 2.03
H -0.44 -3.19 4.87
H -1.58 -2.82 3.56
H -1.00 -1.52 4.64
H 2.33 -1.72 1.77
H 2.32 -0.10 -0.10
H -0.70 1.98 -1.03
H 2.40 2.31 -3.00
H 1.09 -0.07 -2.39
H -2.37 -0.17 -3.85
H -0.94 -1.11 -3.35
H -1.80 -0.07 -2.16
H -1.76 0.86 0.76
H -1.76 -0.75 2.62